# Conformers, calculated (gas phase, atoms numbered as in the SMILES, hydrogens last, machine-learned potential, ±0.1 kcal/mol)

## COC(=O)[C@@H]1SC[C@@H]1CSc1ncc2cncnc2n1

conformer,shape,relative energy (kcal/mol)
1,C1-O2-C3-O4 -2°; O2-C3-C5-S6 -96°; C7-C8-C9-S10 -166°; C8-C9-S10-C11 -76°; C9-S10-C11-N12 179°,0.00
2,C1-O2-C3-O4 -3°; O2-C3-C5-S6 -96°; C7-C8-C9-S10 65°; C8-C9-S10-C11 77°; C9-S10-C11-N12 -178°,0.69
3,C1-O2-C3-O4 -3°; O2-C3-C5-S6 -98°; C7-C8-C9-S10 69°; C8-C9-S10-C11 77°; C9-S10-C11-N12 179°,0.71
4,C1-O2-C3-O4 3°; O2-C3-C5-S6 64°; C7-C8-C9-S10 63°; C8-C9-S10-C11 78°; C9-S10-C11-N12 -180°,2.03
5,C1-O2-C3-O4 -3°; O2-C3-C5-S6 -99°; C7-C8-C9-S10 66°; C8-C9-S10-C11 77°; C9-S10-C11-N12 2°,2.94

## COC(=O)[C@@H]1SC[C@H]1CSc1ncc2cncnc2n1

conformer,shape,relative energy (kcal/mol)
1,C1-O2-C3-O4 -2°; O2-C3-C5-S6 -90°; C7-C8-C9-S10 -70°; C8-C9-S10-C11 -78°; C9-S10-C11-N12 178°,0.00
2,C1-O2-C3-O4 0°; O2-C3-C5-S6 98°; C7-C8-C9-S10 -163°; C8-C9-S10-C11 -79°; C9-S10-C11-N12 173°,0.58
3,C1-O2-C3-O4 0°; O2-C3-C5-S6 96°; C7-C8-C9-S10 -65°; C8-C9-S10-C11 -77°; C9-S10-C11-N12 178°,0.91
4,C1-O2-C3-O4 -3°; O2-C3-C5-S6 74°; C7-C8-C9-S10 -172°; C8-C9-S10-C11 -79°; C9-S10-C11-N12 -25°,1.41

## COC(=O)[C@@H]1SC[C@H]2CCCC[C@H]21

conformer,shape,relative energy (kcal/mol)
1,C1-O2-C3-O4 -3°; O2-C3-C5-S6 -74°; C7 on C8 equatorial; C5 on C13 axial,0.00
2,C1-O2-C3-O4 3°; O2-C3-C5-S6 77°; C7 on C8 equatorial; C5 on C13 axial,1.25